**Calculated bond dissociation enthalpies (isolated molecules, 298.15 K, ±1.9 kJ/mol)**

**COC(=O)c1cnn[nH]1**

bond	radicals formed	bond dissociation enthalpy (kJ/mol)
C-O	[CH3] (methyl radical) + [O]C(=O)c1cnn[nH]1	382
C-O	C[O] (methoxy radical) + O=[C]c1cnn[nH]1	429
C-C	CO[C]=O + [c]1cnn[nH]1	484
C-H	[CH2]OC(=O)c1cnn[nH]1 + [H] (hydrogen atom)	418
C-H	COC(=O)c1[c]nn[nH]1 + [H] (hydrogen atom)	504
N-H	COC(=O)C1=CN=N[N]1 + [H] (hydrogen atom)	474

**O=CC(O)C(O)Cl**

bond	radicals formed	bond dissociation enthalpy (kJ/mol)
C-C	[CH]=O (formyl radical) + O[CH]C(O)Cl	325
C-O	O=C[CH]C(O)Cl + [OH] (hydroxyl radical)	366
C-C	O=C[CH]O + O[CH]Cl	284
C-O	O=CC(O)[CH]Cl + [OH] (hydroxyl radical)	404
C-Cl	O=CC(O)[CH]O + [Cl] (chlorine atom)	340
C-H	O=[C]C(O)C(O)Cl + [H] (hydrogen atom)	382
C-H	O=C[C](O)C(O)Cl + [H] (hydrogen atom)	338
O-H	[O]C(C=O)C(O)Cl + [H] (hydrogen atom)	458
C-H	O=CC(O)[C](O)Cl + [H] (hydrogen atom)	398
O-H	[O]C(Cl)C(O)C=O + [H] (hydrogen atom)	444